## Calculated bonds broken and formed (isolated molecules, 298.15 K, bond dissociation enthalpies in kJ/mol, machine-learned potential, ±2 kJ/mol)

CCCC(=O)CC(=O)O + ClCl (chlorine) → CCCC(=O)Cl + O=C(O)CCl
Broken: C-C in CCCC(=O)CC(=O)O 328.5, Cl-Cl in ClCl (chlorine) 242.0
Formed: C-Cl in CCCC(=O)Cl 354.5, C-Cl in O=C(O)CCl 317.5
ΔH = 570.5 - 672.0 = -101.5 kJ/mol

O=C(O)CC(=O)[N+](=O)[O-] + ClCl (chlorine) → O=C(O)Cl + O=C(CCl)[N+](=O)[O-]
Broken: C-C in O=C(O)CC(=O)[N+](=O)[O-] 349.0, Cl-Cl in ClCl (chlorine) 242.0
Formed: C-Cl in O=C(O)Cl 352.0, C-Cl in O=C(CCl)[N+](=O)[O-] 304.1
ΔH = 591.0 - 656.1 = -65.1 kJ/mol